A distorted molecule, calculated forces (eV/Å, ±0.009) and positions (Å). Atoms in the order of the SMILES, hydrogens last

# C=C(C)c1cc(=O)c2ccccc2o1

Energy above the relaxed shape: 4.588 eV

24
forces, positions
C -0.571 -1.723 0.592 2.766 -0.039 -1.702
C -0.619 2.791 -0.997 1.630 0.596 -1.927
C 4.278 -11.801 -6.509 1.274 1.748 -2.896
C -6.865 0.962 5.069 0.622 0.494 -1.030
C 2.197 -4.592 1.517 -0.588 1.334 -0.955
C 6.703 -4.426 1.836 -1.697 0.955 -0.029
O -5.699 3.493 -0.251 -2.699 1.477 0.141
C -0.365 5.273 -5.041 -1.342 -0.243 1.043
C 2.637 -3.855 1.452 -2.245 -0.353 2.041
C -1.267 -2.292 4.660 -1.877 -1.331 2.956
C -2.964 2.809 -2.140 -0.616 -2.030 2.959
C 6.016 -4.301 1.738 0.152 -1.649 1.882
C -1.987 2.295 -1.259 -0.083 -0.765 0.940
O -0.460 -0.487 -0.319 0.880 -0.362 0.035
H 2.187 0.105 -1.200 3.497 0.122 -2.403
H 0.231 1.119 -0.739 2.801 -0.872 -0.961
H -0.555 1.352 -0.252 2.245 1.671 -3.439
H -2.168 8.619 3.646 1.059 2.583 -2.595
H 0.888 0.791 1.825 0.555 1.355 -3.732
H -0.178 1.590 -1.954 -0.936 1.885 -1.743
H -2.411 1.642 -0.302 -3.170 0.047 2.120
H 1.868 1.048 -2.624 -2.624 -1.638 3.896
H 0.261 -0.679 0.716 -0.342 -2.771 3.648
H -1.158 0.266 0.537 1.186 -2.108 1.755